Electron affinities of radicals (calculated, gas phase, 298.15 K, machine-learned potential, ±0.02 eV):

radical: anion, electron affinity (eV)
[CH2]S(=O)(=O)CC=CCl: [CH2-]S(=O)(=O)CC=CCl, 2.438
CS(=O)(=O)[CH]C=CCl: CS(=O)(=O)[CH-]C=CCl, 2.325
CSC=CCO[O]: CSC=CCO[O-], 1.482
C=CCC([O])OC: C=CCC([O-])OC, 2.510
CC(O[O])C(F)(F)F: CC(O[O-])C(F)(F)F, 1.835